Reaction enthalpies from bond strengths (calculated, isolated molecules, 298.15 K, bond dissociation enthalpies in kJ/mol, ±1.7 kJ/mol)

CC(C)(C)CF + F → CC(C)(C)F + CF
Broken: C-C in CC(C)(C)CF 376.4, F-H in F 570.3
Formed: C-F in CC(C)(C)F 488.6, C-H in CF 422.7
ΔH = 946.7 - 911.3 = 35.4 kJ/mol

CF + N → CN + F
Broken: C-F in CF 461.5, N-H in N 448.6
Formed: C-N in CN 352.4, F-H in F 570.3
ΔH = 910.1 - 922.7 = -12.6 kJ/mol

CP(C)CF + [H][H] → CF + CPC
Broken: C-P in CP(C)CF 304.6, H-H in [H][H] 435.4
Formed: C-H in CF 422.7, P-H in CPC 335.3
ΔH = 740.0 - 758.0 = -18.0 kJ/mol

FCC(F)(F)F + O → OC(F)(F)F + CF
Broken: C-C in FCC(F)(F)F 409.3, O-H in O 496.4
Formed: C-O in OC(F)(F)F 479.6, C-H in CF 422.7
ΔH = 905.7 - 902.3 = 3.4 kJ/mol

FCF + C → 2 CF
Broken: F-C in FCF 500.5, C-H in C 438.0
Formed: F-C in CF 461.5, C-H in CF 422.7
ΔH = 938.5 - 884.2 = 54.3 kJ/mol

FCOc1ccccc1 + N → NCOc1ccccc1 + F
Broken: C-F in FCOc1ccccc1 483.1, N-H in N 448.6
Formed: C-N in NCOc1ccccc1 372.9, F-H in F 570.3
ΔH = 931.7 - 943.2 = -11.5 kJ/mol

CC(C)CN + [H][H] → N + CC(C)C
Broken: N-C in CC(C)CN 358.1, H-H in [H][H] 435.4
Formed: N-H in N 448.6, C-H in CC(C)C 425.8
ΔH = 793.5 - 874.4 = -80.9 kJ/mol